A distorted molecule: calculated positions (Å) and forces (eV/Å, ±0.009); atoms in the order of the SMILES, hydrogens last

CS(=O)(=O)C(=C=O)CC1CCC1:

Energy above the relaxed shape: 10.427 eV

atom,x (Å),y (Å),z (Å),Fx (eV/Å),Fy (eV/Å),Fz (eV/Å)
C1,0.843,-3.230,0.632,-0.891,-5.696,-7.103
S2,-0.506,-2.308,0.991,6.550,3.905,3.209
O3,-1.159,-2.163,-0.214,-4.138,-0.483,-2.729
O4,-0.777,-2.573,2.374,-1.989,-0.457,-0.195
C5,0.552,-0.665,1.000,-2.902,-4.451,-0.208
C6,0.722,-0.359,2.261,-3.226,-4.774,-14.866
O7,1.003,0.126,3.147,4.091,6.719,15.104
C8,0.538,0.022,-0.378,21.389,-12.134,4.722
C9,-0.404,0.758,-0.468,-11.197,14.055,-6.800
C10,-0.146,1.814,-1.746,-5.945,0.148,-3.750
C11,-1.117,2.922,-1.000,2.476,-2.150,-0.007
C12,-0.710,2.053,0.209,2.785,2.798,3.361
H13,0.418,-4.575,0.146,0.173,3.145,1.456
H14,1.497,-3.695,1.235,2.230,-0.390,2.909
H15,1.240,-3.180,-0.462,-0.490,1.062,2.090
H16,1.694,0.551,-0.210,-2.887,-0.249,-0.626
H17,1.125,-0.813,-1.095,-2.862,2.022,0.984
H18,-1.315,0.319,-0.611,-2.509,-1.381,-0.718
H19,-0.643,1.590,-2.893,1.313,-0.069,3.069
H20,0.753,2.268,-2.019,2.053,0.027,0.554
H21,-2.180,2.815,-1.286,0.744,0.340,0.222
H22,-0.680,3.928,-0.921,-0.721,-0.308,-0.439
H23,0.331,2.533,0.848,-2.918,-1.367,-2.032
H24,-1.476,2.004,0.910,-1.132,-0.309,1.789